# Computed geometry and vibrations of C#Cc1cncc(C#N)c1, C8H4N2 (isolated molecules, Å, at the energy minimum)

Harmonic vibrations (cm^-1): 110, 118, 158, 179, 332, 381, 457, 485, 490, 504, 573, 608, 646, 675, 698, 713, 922, 942, 953, 983, 1042, 1172, 1179, 1242, 1280, 1348, 1451, 1462, 1600, 1638, 2173, 2285, 3190, 3194, 3216, 3461
Zero-point energy: 59.8 kcal/mol
Entropy at 298.15 K (vibrations below 60 cm^-1 counted as 60): 374.4 J/(mol K)
Rotational constants (GHz): 2.849, 0.907, 0.688

14
C#Cc1cncc(C#N)c1 C8H4N2
C -0.87 0.42 -1.74
H 3.12 -0.26 3.25
N -3.81 -1.09 -0.58
C -0.54 -0.40 0.50
C -1.37 -0.22 -0.60
C 1.17 0.72 -0.76
N 0.38 0.88 -1.82
C 1.67 -0.05 1.52
H -1.50 0.56 -2.60
H -0.90 -0.89 1.39
C 2.44 -0.16 2.44
C -2.72 -0.70 -0.59
C 0.76 0.09 0.43
H 2.17 1.10 -0.84